**Geometry (computed, isolated molecules, Å, at the energy minimum)**

20
C8H12
H 1.941 0.481 0.161
C -1.649 -0.485 3.590
C 0.000 -0.284 0.106
H 0.713 2.092 -2.304
C 1.182 1.246 -2.783
C 1.150 0.092 -0.473
C 1.446 0.035 -1.920
H -0.798 -0.693 -0.504
H -2.170 -0.995 1.504
C -0.248 -0.182 1.533
H 0.548 0.238 2.141
H -1.842 -1.471 4.017
H 0.509 -0.600 -3.827
H 2.348 -0.507 -2.176
H 1.899 1.488 -3.552
C 0.353 0.002 -2.946
H -2.530 0.126 3.792
C -1.383 -0.576 2.124
H -0.802 -0.047 4.114
H -0.667 0.040 -2.597

Structure: C/C=C/C=C/C1CC1

20
C8H12
C 2.458 1.779 0.444
H -2.399 -0.152 -1.307
H -3.432 -1.573 -1.431
C 1.117 -0.420 0.646
C -0.139 -0.501 0.184
C -3.082 -0.792 -0.755
C -1.179 -1.258 0.861
H 3.479 2.111 0.550
H -3.953 -0.197 -0.480
C 2.216 0.348 0.023
H 2.628 1.591 -1.766
H -3.106 -2.003 1.077
H 0.922 1.717 -1.151
H -0.876 -1.760 1.773
H -0.391 0.009 -0.737
H 1.367 -0.952 1.560
H 1.756 2.204 1.145
C -2.454 -1.394 0.462
H 3.118 -0.223 -0.160
C 1.949 1.468 -0.937

Structure: C/C=C\C=C\C1CC1

55
C17H35N3
H 0.196 -2.982 5.667
C 0.764 -0.188 1.358
H -1.345 0.170 1.412
H -1.704 -0.751 -0.786
H 0.849 -1.023 6.719
N -1.860 2.355 -2.027
N 0.849 -0.604 2.751
H -0.374 1.621 1.620
C 0.977 1.187 -3.253
C -2.346 1.171 -2.726
H 1.423 1.090 5.645
H -2.633 1.434 -3.740
C -0.446 0.685 1.061
H -1.427 2.979 -0.083
H -1.361 -0.947 -5.921
H 0.343 1.489 -0.756
H 2.530 -2.439 4.844
H 2.885 -1.160 2.957
C 1.414 0.173 5.052
H -0.025 -0.895 -1.250
C 0.484 -0.844 5.705
H 0.948 -1.541 -3.028
C 1.883 -1.617 2.931
H 0.119 1.127 3.640
N -1.702 -0.038 -5.637
C -0.587 1.027 -0.422
H -0.970 1.781 -4.947
C 0.523 -1.145 -3.951
H -2.056 0.403 -6.474
C 1.667 -2.511 4.179
H 2.437 -0.207 5.075
H 1.857 -2.247 2.043
H 1.620 -3.552 3.856
H 0.565 2.163 -3.005
H -0.437 -2.156 4.254
C -0.610 0.759 -5.077
H 1.334 -1.071 -4.679
H -0.515 -0.414 5.808
H 1.494 0.793 -2.378
H -0.202 -1.874 -4.314
C -0.117 0.228 -3.725
H -3.245 0.765 -2.232
C -1.689 2.061 -0.610
H 0.707 -1.094 0.755
H 1.679 0.351 1.048
C -0.879 -0.217 -1.272
H 1.722 1.307 -4.042
C 0.396 -2.181 4.953
H -1.830 -0.830 -3.077
H 1.834 1.207 3.221
C -1.298 0.059 -2.728
H -2.528 3.106 -2.136
H 0.261 0.816 -5.742
H -2.618 1.669 -0.162
C 1.044 0.549 3.627

Structure: CC(C)(CN)[C@@H]1CNC[C@@H](CCN2CCCCCC2)C1

20
C6H9ClFNO2
C 0.132 -1.334 0.212
C -0.426 0.663 1.574
Cl -1.681 -0.182 -2.262
H 0.377 1.638 -1.508
C 0.725 -0.367 -0.819
H -0.871 -1.411 2.090
H -1.126 1.092 2.288
N -0.370 1.534 0.402
H 1.757 -0.639 -1.026
O 1.903 1.517 -0.110
H 0.187 -1.500 -2.713
H 1.800 2.407 0.238
C -0.841 -0.762 1.216
F 1.061 -2.099 0.847
C -0.208 -1.100 -1.786
H 0.559 0.666 2.041
H -1.277 1.588 -0.044
O -0.490 -2.097 -0.831
C 0.623 1.132 -0.571
H -1.832 -0.746 0.762

Structure: O[C@@H]1NCC[C@@]2(F)O[C@@H](Cl)[C@@H]12

20
C6H9ClFNO2
H -0.541 1.623 1.520
C 0.714 -0.890 0.938
H -1.114 -0.877 1.594
C 0.334 1.603 0.863
H 1.186 -0.589 -1.096
H 1.545 -1.571 1.104
F -1.812 0.133 0.083
H -0.916 2.397 -0.737
C -0.599 -1.638 -1.462
Cl 0.181 -2.610 -2.693
H -1.403 -2.221 -1.026
C -0.706 0.247 -0.793
H 0.908 2.507 1.054
H 1.592 0.543 2.079
O -1.099 -0.370 -1.990
O -0.294 -1.321 1.826
C 0.299 -0.838 -0.517
C -0.163 1.624 -0.600
H 0.664 1.784 -1.289
N 1.225 0.463 1.142

Structure: O[C@@H]1NCC[C@@]2(F)O[C@@H](Cl)[C@H]12

34
C15H18S
C -2.242 1.648 -3.272
H -0.926 1.586 -4.963
C 1.017 -3.394 1.020
H 2.674 1.035 3.284
H -4.351 1.863 -3.627
H -0.689 -1.339 2.915
H 0.473 -4.325 0.960
S 2.661 -0.738 0.962
C 1.233 -0.549 3.307
C -0.036 0.627 -1.822
C 1.990 -1.544 2.458
H 0.349 -0.057 0.848
C -2.338 1.379 -1.905
C 1.235 -2.819 2.200
C -0.098 -0.585 3.416
C -3.406 2.225 -4.027
H -0.621 0.145 4.018
H -3.274 1.562 -1.393
H 2.013 -0.079 -1.736
H 2.910 -1.798 2.995
H 2.750 0.010 4.709
C 0.056 0.891 -3.190
C 1.133 0.088 -1.123
H 0.852 -3.290 3.099
H 0.990 0.698 -3.703
H -3.413 3.313 -3.957
H 1.373 -2.956 0.099
H -1.375 0.687 -0.133
H 1.443 1.190 4.547
H -3.359 1.962 -5.082
C -1.259 0.882 -1.190
C 1.195 -0.197 0.186
C -1.027 1.393 -3.902
C 2.067 0.485 4.003

Structure: C=C[C@@H](S/C=C/c1ccc(C)cc1)C(=C)C